# Calculated isomers (gas phase, 298.15 K)

## C5H9NO2 (±0.016 eV)

isomer: enthalpy above the lowest of these (eV)
- COC(C)(C#N)OC: 0.663
- N#C[C@H](CO)CCO: 0.000

## C3H5N3O4S (±0.02 eV)

- CS(=O)(=O)c1nonc1NO: 1.839
- N#CCNS(=O)(=O)C[N+](=O)[O-]: 0.876
- N#CCS(=O)(=O)NC[N+](=O)[O-]: 0.605
- CS(=O)(=O)[C@H](O)c1nnno1: 0.000

## C5H7FOS (±0.008 eV)

- C[S@](=O)[C@H]1C=C1CF: 0.012
- C[S@](=O)[C@@H]1C=C1CF: 0.000

## C18H26F2S (±0.013 eV)

- C[C@H](Cc1ccccc1)C[C@H]1CC[C@](C)(S)C[C@@H]1C(F)F: 0.073
- C[C@H](Cc1ccccc1)C[C@@H]1CC[C@](C)(S)C[C@@H]1C(F)F: 0.034
- C[C@H](Cc1ccccc1)C[C@H]1CC[C@](C)(S)C[C@H]1C(F)F: 0.010
- C[C@H](Cc1ccccc1)C[C@H]1CC[C@@](C)(S)C[C@H]1C(F)F: 0.000

## C6H7N (±0.007 eV)

- N#C/C=C\C1CC1: 0.018
- N#C/C=C/C1CC1: 0.000

## C10H10O2 (±0.01 eV)

- CC(=O)O/C=C/c1ccccc1: 0.002
- CC(=O)O/C=C\c1ccccc1: 0.000

## C7H12N6O2 (±0.011 eV)

- CN[C@]1(/C=N\O)Nc2nonc2CN1C: 0.094
- CN[C@]1(/C=N/O)Nc2nonc2CN1C: 0.000

## C13H13ClO2 (±0.011 eV)

- C=CO[C@H](/C=C\c1ccc(Cl)cc1)C(C)=O: 0.072
- C=CO[C@H](/C=C/c1ccc(Cl)cc1)C(C)=O: 0.000